# Computed bonds broken and formed (gas phase, 298.15 K, bond dissociation enthalpies in kJ/mol, from a machine-learned potential, ±2 kJ/mol)

CCC(N)C(=O)NC + Br -> CCC(N)Br + CNC=O
Broken: C-C in CCC(N)C(=O)NC 347.2, Br-H in Br 364.7
Formed: C-Br in CCC(N)Br 292.8, C-H in CNC=O 394.3
ΔH = 711.9 - 687.1 = 24.8 kJ/mol

CC(C)(C)COCF + C -> CF + COCC(C)(C)C
Broken: F-C in CC(C)(C)COCF 484.8, C-H in C 438.0
Formed: F-C in CF 461.5, C-H in COCC(C)(C)C 401.9
ΔH = 922.8 - 863.4 = 59.4 kJ/mol

CSCC(=O)N(C)CN + [H][H] -> C + CN(CN)C(=O)CS
Broken: C-S in CSCC(=O)N(C)CN 316.6, H-H in [H][H] 435.4
Formed: C-H in C 438.0, S-H in CN(CN)C(=O)CS 364.3
ΔH = 752.0 - 802.3 = -50.3 kJ/mol

CC(=O)Cc1cccs1 + BrBr -> CBr + O=C(Br)Cc1cccs1
Broken: C-C in CC(=O)Cc1cccs1 356.3, Br-Br in BrBr 192.5
Formed: C-Br in CBr 293.5, C-Br in O=C(Br)Cc1cccs1 289.2
ΔH = 548.8 - 582.7 = -33.9 kJ/mol

CS(=O)(=O)CC(O)O + ClCl -> CS(=O)(=O)CC(O)(O)Cl + Cl
Broken: C-H in CS(=O)(=O)CC(O)O 394.8, Cl-Cl in ClCl 242.0
Formed: C-Cl in CS(=O)(=O)CC(O)(O)Cl 340.3, H-Cl in Cl 431.1
ΔH = 636.8 - 771.4 = -134.6 kJ/mol